Computed positions (Å), relaxed molecules. Atoms in the order of the SMILES, hydrogens last

**N#Cc1ccc(C(=N)COc2ccccc2)cc1**

atom,x (Å),y (Å),z (Å)
N1,-3.083,-5.654,-3.389
C2,-2.518,-4.702,-3.046
C3,-1.820,-3.524,-2.622
C4,-1.845,-3.148,-1.282
C5,-1.166,-2.006,-0.876
C6,-0.461,-1.231,-1.798
C7,0.272,-0.004,-1.392
N8,0.894,0.671,-2.273
C9,0.231,0.365,0.073
O10,0.978,1.541,0.253
C11,1.058,2.045,1.521
C12,0.450,1.470,2.631
C13,0.603,2.075,3.879
C14,1.348,3.235,4.022
C15,1.952,3.800,2.901
C16,1.810,3.212,1.655
C17,-0.445,-1.619,-3.141
C18,-1.117,-2.755,-3.555
H19,-2.389,-3.746,-0.566
H20,-1.199,-1.730,0.169
H21,1.341,1.474,-1.834
H22,0.647,-0.452,0.670
H23,-0.809,0.519,0.383
H24,-0.134,0.567,2.547
H25,0.129,1.626,4.741
H26,1.461,3.695,4.992
H27,2.537,4.703,2.997
H28,2.274,3.636,0.775
H29,0.104,-1.010,-3.844
H30,-1.105,-3.054,-4.592

**COC(=O)[SiH2]OCN**

atom,x (Å),y (Å),z (Å)
C1,-1.618,1.411,2.405
O2,-0.307,0.975,2.013
C3,-0.213,0.509,0.755
O4,-1.162,0.460,0.003
Si5,1.558,-0.091,0.334
O6,1.641,-0.459,-1.241
C7,0.790,-1.444,-1.876
N8,-0.258,-0.888,-2.652
H9,-1.521,1.735,3.435
H10,-2.327,0.592,2.322
H11,-1.946,2.231,1.772
H12,2.513,0.988,0.610
H13,1.796,-1.256,1.209
H14,0.360,-2.091,-1.109
H15,1.446,-2.034,-2.510
H16,-0.863,-0.322,-2.070
H17,0.109,-0.316,-3.398

**C#C[C@@H]1N[C@H]1[S@](C)=O**

atom,x (Å),y (Å),z (Å)
C1,1.559,-1.274,-2.590
C2,0.830,-0.600,-1.907
C3,-0.050,0.173,-1.070
N4,0.161,1.637,-1.020
C5,0.466,0.838,0.151
S6,-0.682,1.003,1.529
C7,-0.551,-0.696,2.089
O8,-2.012,1.160,0.889
H9,2.200,-1.856,-3.203
H10,-1.081,-0.152,-1.021
H11,-0.760,2.055,-0.885
H12,1.509,0.764,0.431
H13,0.482,-0.894,2.375
H14,-0.867,-1.355,1.283
H15,-1.203,-0.803,2.951

**C[S@@](=O)[C@H]1CC[C@H](OC(F)(F)F)C1**

atom,x (Å),y (Å),z (Å)
C1,2.013,-2.458,-1.043
S2,1.221,-2.272,0.558
O3,2.161,-1.488,1.402
C4,-0.089,-1.122,0.048
C5,-0.962,-0.805,1.284
C6,-0.559,0.616,1.681
C7,-0.283,1.279,0.347
O8,-1.577,1.501,-0.280
C9,-1.654,2.561,-1.083
F10,-1.470,3.718,-0.432
F11,-0.743,2.539,-2.068
F12,-2.855,2.588,-1.634
C13,0.492,0.222,-0.426
H14,2.341,-1.484,-1.400
H15,1.316,-2.918,-1.741
H16,2.872,-3.106,-0.892
H17,-0.657,-1.640,-0.725
H18,-0.812,-1.521,2.091
H19,-2.013,-0.834,1.001
H20,0.373,0.593,2.246
H21,-1.317,1.143,2.255
H22,0.237,2.231,0.427
H23,0.428,0.365,-1.500
H24,1.538,0.291,-0.115